**Computed electron affinities of radicals (isolated molecules, 298.15 K, machine-learned potential, ±2 kJ/mol)**

radical: anion | electron affinity (kJ/mol)
[N-]=[N+]=NC(=O)[CH]C(O)CC=O: [N-]=[N+]=NC(=O)[CH-]C(O)CC=O | 270.7
[N-]=[N+]=NC(=O)CC([O])CC=O: [N-]=[N+]=NC(=O)CC([O-])CC=O | 273.8
[N-]=[N+]=NC(=O)CC(O)[CH]C=O: [N-]=[N+]=NC(=O)CC(O)[CH-]C=O | 243.3